**Bond strengths, calculated (isolated molecules, 298.15 K, from a machine-learned potential, ±2 kJ/mol)**

C#CCNC(=O)C(N)C#N:

bond: radicals formed | bond dissociation enthalpy (kJ/mol)
C-C: C#CCN[C]=O + N#C[CH]N | 293.0
C-N: C#CCNC(=O)[CH]C#N + [NH2] (amino radical) | 315.1
C-H: C#CCNC(=O)[C](N)C#N + [H] (hydrogen atom) | 337.1
C-H: C#C[CH]NC(=O)C(N)C#N + [H] (hydrogen atom) | 344.9
C-N: C#C[CH2] + N#CC(N)C([NH])=O | 356.2
C-N: C#CC[NH] + N#CC(N)[C]=O | 418.8
C-C: C#CCNC(=O)[CH]N + [C]#N | 421.2
N-H: C#CCNC(=O)C([NH])C#N + [H] (hydrogen atom) | 429.6
N-H: C#CC[N]C(=O)C(N)C#N + [H] (hydrogen atom) | 461.7
C-C: [C]#C + [CH2]NC(=O)C(N)C#N | 484.9
C-H: [C]#CCNC(=O)C(N)C#N + [H] (hydrogen atom) | 559.8

C#CCNC(=O)C(N)C(=O)O:

C-C: C#CCN[C]=O + N[CH]C(=O)O | 302.7
C-H: C#CCNC(=O)[C](N)C(=O)O + [H] (hydrogen atom) | 313.1
C-C: C#CCNC(=O)[CH]N + O=[C]O | 335.9
C-H: C#C[CH]NC(=O)C(N)C(=O)O + [H] (hydrogen atom) | 344.9
C-N: C#CCNC(=O)[CH]C(=O)O + [NH2] (amino radical) | 347.5
C-N: C#C[CH2] + [NH]C(=O)C(N)C(=O)O | 357.4
N-H: C#CCNC(=O)C([NH])C(=O)O + [H] (hydrogen atom) | 423.7
C-N: C#CC[NH] + NC([C]=O)C(=O)O | 433.1
N-H: C#CC[N]C(=O)C(N)C(=O)O + [H] (hydrogen atom) | 467.6
C-O: C#CCNC(=O)C(N)[C]=O + [OH] (hydroxyl radical) | 476.9
O-H: C#CCNC(=O)C(N)C([O])=O + [H] (hydrogen atom) | 478.3
C-C: [C]#C + [CH2]NC(=O)C(N)C(=O)O | 483.2
C-H: [C]#CCNC(=O)C(N)C(=O)O + [H] (hydrogen atom) | 559.7

C#CCNC(=O)C(N)C(C)C:

C-C: C#CCNC(=O)[CH]N + C[CH]C (isopropyl radical) | 309.7
C-H: C#C[CH]NC(=O)C(N)C(C)C + [H] (hydrogen atom) | 341.4
C-N: C#CCNC(=O)[CH]C(C)C + [NH2] (amino radical) | 346.6
C-C: C#CCN[C]=O + CC(C)[CH]N | 349.7
C-N: C#C[CH2] + CC(C)C(N)C([NH])=O | 353.3
C-H: C#CCNC(=O)[C](N)C(C)C + [H] (hydrogen atom) | 359.1
C-C: C#CCNC(=O)C(N)[CH]C + [CH3] (methyl radical) | 368.6
C-H: C#CCNC(=O)C(N)[C](C)C + [H] (hydrogen atom) | 404.4
C-N: C#CC[NH] + CC(C)C(N)[C]=O | 410.5
N-H: C#CCNC(=O)C([NH])C(C)C + [H] (hydrogen atom) | 419.9
C-H: C#CCNC(=O)C(N)C([CH2])C + [H] (hydrogen atom) | 428.2
N-H: C#CC[N]C(=O)C(N)C(C)C + [H] (hydrogen atom) | 460.8
C-C: [C]#C + [CH2]NC(=O)C(N)C(C)C | 483.7
C-H: [C]#CCNC(=O)C(N)C(C)C + [H] (hydrogen atom) | 558.3

C#CCNC(=O)C(N)C=C:

C-C: C#CCN[C]=O + C=C[CH]N | 283.0
C-N: C#CCNC(=O)[CH]C=C + [NH2] (amino radical) | 292.2
C-H: C#CCNC(=O)[C](N)C=C + [H] (hydrogen atom) | 313.4
C-H: C#C[CH]NC(=O)C(N)C=C + [H] (hydrogen atom) | 344.0
C-N: C#C[CH2] + C=CC(N)C([NH])=O | 356.7
C-C: C#CCNC(=O)[CH]N + [CH]=C (vinyl radical) | 358.6
C-N: C#CC[NH] + C=CC(N)[C]=O | 410.2
N-H: C#CCNC(=O)C([NH])C=C + [H] (hydrogen atom) | 423.3
C-H: C#CCNC(=O)C(N)[C]=C + [H] (hydrogen atom) | 457.8
N-H: C#CC[N]C(=O)C(N)C=C + [H] (hydrogen atom) | 461.9
C-H: [CH]=CC(N)C(=O)NCC#C + [H] (hydrogen atom) | 462.5
C-C: [C]#C + [CH2]NC(=O)C(N)C=C | 483.5
C-H: [C]#CCNC(=O)C(N)C=C + [H] (hydrogen atom) | 558.1

C#CCNC(=O)C(N)C=O:

C-C: C#CCN[C]=O + N[CH]C=O | 277.3
C-C: C#CCNC(=O)[CH]N + [CH]=O (formyl radical) | 295.0
C-H: C#CCNC(=O)[C](N)C=O + [H] (hydrogen atom) | 319.6
C-N: C#CCNC(=O)[CH]C=O + [NH2] (amino radical) | 333.4
C-H: C#C[CH]NC(=O)C(N)C=O + [H] (hydrogen atom) | 342.9
C-N: C#C[CH2] + [NH]C(=O)C(N)C=O | 366.7
C-H: C#CCNC(=O)C(N)[C]=O + [H] (hydrogen atom) | 390.7
C-N: C#CC[NH] + NC([C]=O)C=O | 424.9
N-H: C#CCNC(=O)C([NH])C=O + [H] (hydrogen atom) | 427.5
N-H: C#CC[N]C(=O)C(N)C=O + [H] (hydrogen atom) | 468.7
C-C: [C]#C + [CH2]NC(=O)C(N)C=O | 483.1
C-H: [C]#CCNC(=O)C(N)C=O + [H] (hydrogen atom) | 558.6

C#CCNC(=O)C(N)CC:

C-C: C#CCNC(=O)[CH]N + [CH2]C (ethyl radical) | 313.1
C-H: C#C[CH]NC(=O)C(N)CC + [H] (hydrogen atom) | 341.6
C-N: C#CCNC(=O)[CH]CC + [NH2] (amino radical) | 345.4
C-C: C#CCN[C]=O + CC[CH]N | 348.9
C-N: C#C[CH2] + CCC(N)C([NH])=O | 352.1
C-H: C#CCNC(=O)[C](N)CC + [H] (hydrogen atom) | 354.8
C-C: C#CCNC(=O)C([CH2])N + [CH3] (methyl radical) | 376.0
C-N: C#CC[NH] + CCC(N)[C]=O | 409.0
C-H: C#CCNC(=O)C(N)[CH]C + [H] (hydrogen atom) | 411.5
N-H: C#CCNC(=O)C([NH])CC + [H] (hydrogen atom) | 419.1
C-H: C#CCNC(=O)C(N)C[CH2] + [H] (hydrogen atom) | 420.6
N-H: C#CC[N]C(=O)C(N)CC + [H] (hydrogen atom) | 463.1
C-C: [C]#C + [CH2]NC(=O)C(N)CC | 483.4
C-H: [C]#CCNC(=O)C(N)CC + [H] (hydrogen atom) | 557.4